Conformers, calculated (isolated molecules, atoms numbered as in the SMILES, hydrogens last, machine-learned potential, ±0.4 kJ/mol)

**Cc1ccc(-c2ccco2)s1**

| conformer | shape | ΔE (kJ/mol) |
| --- | --- | --- |
| 1 | C4-C5-C6-C7 -179° | 0.0 |
| 2 | C4-C5-C6-C7 -1° | 1.8 |

**C=CCCO/C=C/[N+](=O)[O-]**

| conformer | shape | ΔE (kJ/mol) |
| --- | --- | --- |
| 1 | C1-C2-C3-C4 116°; C2-C3-C4-O5 177°; C3-C4-O5-C6 179°; C4-O5-C6-C7 1°; C6-C7-N8-O9 -180° | 0.0 |
| 2 | C1-C2-C3-C4 119°; C2-C3-C4-O5 64°; C3-C4-O5-C6 -179°; C4-O5-C6-C7 0°; C6-C7-N8-O9 -179° | 0.0 |
| 3 | C1-C2-C3-C4 2°; C2-C3-C4-O5 -70°; C3-C4-O5-C6 -180°; C4-O5-C6-C7 -1°; C6-C7-N8-O9 0° | 3.1 |
| 4 | C1-C2-C3-C4 116°; C2-C3-C4-O5 177°; C3-C4-O5-C6 81°; C4-O5-C6-C7 1°; C6-C7-N8-O9 180° | 4.1 |
| 5 | C1-C2-C3-C4 -120°; C2-C3-C4-O5 60°; C3-C4-O5-C6 78°; C4-O5-C6-C7 2°; C6-C7-N8-O9 0° | 5.0 |

**C=CCCO/C=C\[N+](=O)[O-]**

| conformer | shape | ΔE (kJ/mol) |
| --- | --- | --- |
| 1 | C1-C2-C3-C4 117°; C2-C3-C4-O5 61°; C3-C4-O5-C6 -180°; C4-O5-C6-C7 177°; C6-C7-N8-O9 -180° | 0.0 |
| 2 | C1-C2-C3-C4 113°; C2-C3-C4-O5 174°; C3-C4-O5-C6 170°; C4-O5-C6-C7 176°; C6-C7-N8-O9 3° | 1.7 |
| 3 | C1-C2-C3-C4 112°; C2-C3-C4-O5 -67°; C3-C4-O5-C6 174°; C4-O5-C6-C7 178°; C6-C7-N8-O9 178° | 2.7 |
| 4 | C1-C2-C3-C4 -8°; C2-C3-C4-O5 64°; C3-C4-O5-C6 76°; C4-O5-C6-C7 -171°; C6-C7-N8-O9 177° | 3.8 |

**C=CCCC(O)(O)S**

| conformer | shape | ΔE (kJ/mol) |
| --- | --- | --- |
| 1 | C1-C2-C3-C4 119°; C2-C3-C4-C5 -68°; C3-C4-C5-O6 68°; C4-C5-O6-H16 -51°; C4-C5-O7-H17 -177° | 0.0 |
| 2 | C1-C2-C3-C4 -120°; C2-C3-C4-C5 69°; C3-C4-C5-O6 -66°; C4-C5-O6-H16 50°; C4-C5-O7-H17 -180° | 2.2 |
| 3 | C1-C2-C3-C4 116°; C2-C3-C4-C5 -179°; C3-C4-C5-O6 59°; C4-C5-O6-H16 -179°; C4-C5-O7-H17 -53° | 6.5 |
| 4 | C1-C2-C3-C4 -119°; C2-C3-C4-C5 -177°; C3-C4-C5-O6 176°; C4-C5-O6-H16 172°; C4-C5-O7-H17 64° | 7.0 |
| 5 | C1-C2-C3-C4 -132°; C2-C3-C4-C5 55°; C3-C4-C5-O6 -74°; C4-C5-O6-H16 174°; C4-C5-O7-H17 59° | 9.8 |

**CC(=O)N[C@@H]1CCC[C@@H](OC2([N+](=O)[O-])CCCCC2)S1**

| conformer | shape | ΔE (kJ/mol) |
| --- | --- | --- |
| 1 | C1-C2-N4-C5 -180°; C2-N4-C5-C6 -85°; C8-C9-O10-C11 -138°; C9-O10-C11-N12 70°; O10-C11-N12-O13 82° | 0.0 |
| 2 | C1-C2-N4-C5 -173°; C2-N4-C5-C6 -124°; C8-C9-O10-C11 -141°; C9-O10-C11-N12 72°; O10-C11-N12-O13 -92° | 1.3 |
| 3 | C1-C2-N4-C5 179°; C2-N4-C5-C6 -96°; C8-C9-O10-C11 -144°; C9-O10-C11-N12 68°; O10-C11-N12-O13 -100° | 3.5 |
| 4 | C1-C2-N4-C5 -169°; C2-N4-C5-C6 -76°; C8-C9-O10-C11 -130°; C9-O10-C11-N12 -63°; O10-C11-N12-O13 -83° | 11.8 |

**CC(C)CCS(C)(=O)=O**

| conformer | shape | ΔE (kJ/mol) |
| --- | --- | --- |
| 1 | C1-C2-C4-C5 62°; C2-C4-C5-S6 175°; C4-C5-S6-C7 180° | 0.0 |
| 2 | C1-C2-C4-C5 61°; C2-C4-C5-S6 170°; C4-C5-S6-C7 65° | 0.1 |
| 3 | C1-C2-C4-C5 -178°; C2-C4-C5-S6 -63°; C4-C5-S6-C7 -166° | 0.7 |
| 4 | C1-C2-C4-C5 63°; C2-C4-C5-S6 -180°; C4-C5-S6-C7 180° | 2.4 |
| 5 | C1-C2-C4-C5 -63°; C2-C4-C5-S6 175°; C4-C5-S6-C7 66° | 3.0 |